Bond dissociation enthalpies, computed (isolated molecules, 298.15 K, ±0.03 eV)

COC(=O)c1cc(NC(C)=O)cc(CN)n1

| bond | radicals formed | bond dissociation enthalpy (eV) |
| --- | --- | --- |
| C-N | [CH2]c1cc(NC(C)=O)cc(C(=O)OC)n1 + amino radical, [NH2] | 3.272 |
| C-H | COC(=O)c1cc(NC(C)=O)cc([CH]N)n1 + hydrogen atom, [H] | 3.303 |
| C-O | methyl radical, [CH3] + CC(=O)Nc1cc(CN)nc(C([O])=O)c1 | 3.793 |
| C-N | COC(=O)c1cc([NH])cc(CN)n1 + acetyl radical, C[C]=O | 3.813 |
| C-C | COC(=O)c1cc(N[C]=O)cc(CN)n1 + methyl radical, [CH3] | 3.852 |
| C-C | COC(=O)c1cc(NC(C)=O)c[c]n1 + [CH2]N | 4.030 |
| C-H | [CH2]C(=O)Nc1cc(CN)nc(C(=O)OC)c1 + hydrogen atom, [H] | 4.236 |
| C-H | [CH2]OC(=O)c1cc(NC(C)=O)cc(CN)n1 + hydrogen atom, [H] | 4.285 |
| N-H | COC(=O)c1cc(NC(C)=O)cc(C[NH])n1 + hydrogen atom, [H] | 4.321 |
| C-O | methoxy radical, C[O] + CC(=O)Nc1cc([C]=O)nc(CN)c1 | 4.360 |
| C-C | CO[C]=O + CC(=O)Nc1c[c]nc(CN)c1 | 4.371 |
| N-H | COC(=O)c1cc([N]C(C)=O)cc(CN)n1 + hydrogen atom, [H] | 4.413 |
| C-N | COC(=O)c1c[c]cc(CN)n1 + CC([NH])=O | 4.809 |
| C-H | COC(=O)c1cc(NC(C)=O)[c]c(CN)n1 + hydrogen atom, [H] | 4.915 |
| C-H | COC(=O)c1[c]c(NC(C)=O)cc(CN)n1 + hydrogen atom, [H] | 5.000 |

COC(=O)c1cc(NC(C)=O)cc(F)n1

| bond | radicals formed | bond dissociation enthalpy (eV) |
| --- | --- | --- |
| C-O | methyl radical, [CH3] + CC(=O)Nc1cc(F)nc(C([O])=O)c1 | 3.833 |
| C-N | COC(=O)c1cc([NH])cc(F)n1 + acetyl radical, C[C]=O | 3.840 |
| C-C | COC(=O)c1cc(N[C]=O)cc(F)n1 + methyl radical, [CH3] | 3.874 |
| C-H | [CH2]C(=O)Nc1cc(F)nc(C(=O)OC)c1 + hydrogen atom, [H] | 4.253 |
| C-H | [CH2]OC(=O)c1cc(NC(C)=O)cc(F)n1 + hydrogen atom, [H] | 4.303 |
| C-O | methoxy radical, C[O] + CC(=O)Nc1cc(F)nc([C]=O)c1 | 4.391 |
| C-C | CO[C]=O + CC(=O)Nc1c[c]nc(F)c1 | 4.419 |
| N-H | COC(=O)c1cc([N]C(C)=O)cc(F)n1 + hydrogen atom, [H] | 4.476 |
| C-N | COC(=O)c1c[c]cc(F)n1 + CC([NH])=O | 4.865 |
| C-H | COC(=O)c1cc(NC(C)=O)[c]c(F)n1 + hydrogen atom, [H] | 5.020 |
| C-H | COC(=O)c1[c]c(NC(C)=O)cc(F)n1 + hydrogen atom, [H] | 5.051 |
| C-F | COC(=O)c1cc(NC(C)=O)c[c]n1 + fluorine atom, [F] | 5.488 |

COC(=O)c1cc(SC)cc(C(=O)O)n1

| bond | radicals formed | bond dissociation enthalpy (eV) |
| --- | --- | --- |
| C-S | COC(=O)c1cc([S])cc(C(=O)O)n1 + methyl radical, [CH3] | 3.221 |
| C-S | COC(=O)c1c[c]cc(C(=O)O)n1 + C[S] | 3.844 |
| C-O | methyl radical, [CH3] + CSc1cc(C([O])=O)nc(C(=O)O)c1 | 3.862 |
| C-H | [CH2]Sc1cc(C(=O)O)nc(C(=O)OC)c1 + hydrogen atom, [H] | 4.151 |
| C-H | [CH2]OC(=O)c1cc(SC)cc(C(=O)O)n1 + hydrogen atom, [H] | 4.316 |
| C-O | methoxy radical, C[O] + CSc1cc([C]=O)nc(C(=O)O)c1 | 4.407 |
| C-C | CO[C]=O + CSc1c[c]nc(C(=O)O)c1 | 4.431 |
| C-C | COC(=O)c1cc(SC)c[c]n1 + O=[C]O | 4.478 |
| O-H | COC(=O)c1cc(SC)cc(C([O])=O)n1 + hydrogen atom, [H] | 4.926 |
| C-O | COC(=O)c1cc(SC)cc([C]=O)n1 + hydroxyl radical, [OH] | 4.927 |
| C-H | COC(=O)c1[c]c(SC)cc(C(=O)O)n1 + hydrogen atom, [H] | 5.004 |
| C-H | COC(=O)c1cc(SC)[c]c(C(=O)O)n1 + hydrogen atom, [H] | 5.007 |